## Computed enthalpies of homolysis (isolated molecules, 298.15 K, some bonds left out, ±0.5 kcal/mol)

### O=C1CC(Cl)C(=O)N1

| bond | radicals formed | enthalpy of homolysis (kcal/mol) |
| --- | --- | --- |
| C-Cl | O=C1[CH]CC(=O)N1 + [Cl] (chlorine atom) | 74.1 |
| C-H | O=C1[CH]C(Cl)C(=O)N1 + [H] (hydrogen atom) | 95.8 |
| C-H | O=C1C[C](Cl)C(=O)N1 + [H] (hydrogen atom) | 89.3 |
| N-H | O=C1CC(Cl)C(=O)[N]1 + [H] (hydrogen atom) | 123.2 |

### O=C1CC(F)C(=O)N1

| bond | radicals formed | enthalpy of homolysis (kcal/mol) |
| --- | --- | --- |
| C-F | O=C1[CH]CC(=O)N1 + [F] (fluorine atom) | 102.1 |
| C-H | O=C1[CH]C(F)C(=O)N1 + [H] (hydrogen atom) | 97.4 |
| C-H | O=C1C[C](F)C(=O)N1 + [H] (hydrogen atom) | 92.6 |
| N-H | O=C1CC(F)C(=O)[N]1 + [H] (hydrogen atom) | 123.5 |

### O=C1CC(OC(F)(F)F)C(=O)N1

| bond | radicals formed | enthalpy of homolysis (kcal/mol) |
| --- | --- | --- |
| C-O | O=C1[CH]CC(=O)N1 + [O]C(F)(F)F | 87.6 |
| C-O | [O]C1CC(=O)NC1=O + F[C](F)F | 103.3 |
| C-F | O=C1CC(O[C](F)F)C(=O)N1 + [F] (fluorine atom) | 127.6 |
| C-H | O=C1[CH]C(OC(F)(F)F)C(=O)N1 + [H] (hydrogen atom) | 97.5 |
| C-H | O=C1C[C](OC(F)(F)F)C(=O)N1 + [H] (hydrogen atom) | 92.1 |
| N-H | O=C1CC(OC(F)(F)F)C(=O)[N]1 + [H] (hydrogen atom) | 123.3 |

### O=C1CC(Oc2ccccc2)C(=O)N1

| bond | radicals formed | enthalpy of homolysis (kcal/mol) |
| --- | --- | --- |
| C-O | O=C1[CH]CC(=O)N1 + [O]c1ccccc1 (phenoxy radical) | 57.9 |
| C-O | [O]C1CC(=O)NC1=O + [c]1ccccc1 (phenyl radical) | 102.3 |
| C-H | O=C1[CH]C(Oc2ccccc2)C(=O)N1 + [H] (hydrogen atom) | 97.0 |
| C-H | O=C1C[C](Oc2ccccc2)C(=O)N1 + [H] (hydrogen atom) | 88.3 |
| C-H | O=C1CC(Oc2[c]cccc2)C(=O)N1 + [H] (hydrogen atom) | 112.6 |
| C-H | O=C1CC(Oc2c[c]ccc2)C(=O)N1 + [H] (hydrogen atom) | 112.8 |
| C-H | O=C1CC(Oc2cc[c]cc2)C(=O)N1 + [H] (hydrogen atom) | 113.7 |

### O=C1CC([N+](=O)[O-])C(=O)N1

| bond | radicals formed | enthalpy of homolysis (kcal/mol) |
| --- | --- | --- |
| C-H | O=C1[CH]C([N+](=O)[O-])C(=O)N1 + [H] (hydrogen atom) | 97.7 |
| C-H | O=C1C[C]([N+](=O)[O-])C(=O)N1 + [H] (hydrogen atom) | 96.7 |
| N-H | O=C1CC([N+](=O)[O-])C(=O)[N]1 + [H] (hydrogen atom) | 123.8 |
| C-N | O=C1[CH]CC(=O)N1 + O=[N+][O-] | 49.2 |

### O=C1CC([SiH3])C(=O)N1

| bond | radicals formed | enthalpy of homolysis (kcal/mol) |
| --- | --- | --- |
| C-Si | O=C1[CH]CC(=O)N1 + [SiH3] | 80.3 |
| C-H | O=C1[CH]C([SiH3])C(=O)N1 + [H] (hydrogen atom) | 92.7 |
| C-H | O=C1C[C]([SiH3])C(=O)N1 + [H] (hydrogen atom) | 91.8 |
| Si-H | O=C1CC([SiH2])C(=O)N1 + [H] (hydrogen atom) | 92.8 |
| N-H | O=C1CC([SiH3])C(=O)[N]1 + [H] (hydrogen atom) | 123.1 |

### O=C1CC(c2ccc(C(F)(F)F)cc2)C(=O)N1

| bond | radicals formed | enthalpy of homolysis (kcal/mol) |
| --- | --- | --- |
| C-C | O=C1[CH]CC(=O)N1 + FC(F)(F)c1cc[c]cc1 | 95.8 |
| C-C | O=C1CC(c2cc[c]cc2)C(=O)N1 + F[C](F)F | 110.5 |
| C-F | O=C1CC(c2ccc([C](F)F)cc2)C(=O)N1 + [F] (fluorine atom) | 118.9 |
| C-H | O=C1[CH]C(c2ccc(C(F)(F)F)cc2)C(=O)N1 + [H] (hydrogen atom) | 94.9 |
| C-H | O=C1C[C](c2ccc(C(F)(F)F)cc2)C(=O)N1 + [H] (hydrogen atom) | 81.0 |
| C-H | O=C1CC(c2[c]cc(C(F)(F)F)cc2)C(=O)N1 + [H] (hydrogen atom) | 112.4 |
| C-H | O=C1CC(c2c[c]c(C(F)(F)F)cc2)C(=O)N1 + [H] (hydrogen atom) | 114.4 |
| N-H | O=C1CC(c2ccc(C(F)(F)F)cc2)C(=O)[N]1 + [H] (hydrogen atom) | 122.6 |

### O=C1CC(c2ccc(Cl)cc2)C(=O)N1

| bond | radicals formed | enthalpy of homolysis (kcal/mol) |
| --- | --- | --- |
| C-C | O=C1[CH]CC(=O)N1 + Clc1cc[c]cc1 | 96.2 |
| C-Cl | O=C1CC(c2cc[c]cc2)C(=O)N1 + [Cl] (chlorine atom) | 97.0 |
| C-H | O=C1[CH]C(c2ccc(Cl)cc2)C(=O)N1 + [H] (hydrogen atom) | 94.8 |
| C-H | O=C1C[C](c2ccc(Cl)cc2)C(=O)N1 + [H] (hydrogen atom) | 80.1 |
| C-H | O=C1CC(c2[c]cc(Cl)cc2)C(=O)N1 + [H] (hydrogen atom) | 112.0 |
| C-H | O=C1CC(c2c[c]c(Cl)cc2)C(=O)N1 + [H] (hydrogen atom) | 114.7 |
| N-H | O=C1CC(c2ccc(Cl)cc2)C(=O)[N]1 + [H] (hydrogen atom) | 122.3 |